Deprotonation enthalpies of C1CC2OCCC2CN1, calculated (gas phase, 298.15 K, from a machine-learned potential, ±2 kJ/mol)

ion formed	atom	deprotonation enthalpy (kJ/mol)
C1CC2OCCC2C[N-]1	N	1618.2